**Reaction enthalpies from bond strengths, calculated (isolated molecules, 298.15 K, bond dissociation enthalpies in kJ/mol, ±2 kJ/mol)**

Nc1ncc(F)s1 + CCl -> CF + Nc1ncc(Cl)s1
Broken: F-C in Nc1ncc(F)s1 514, C-Cl in CCl 350
Formed: F-C in CF 461, C-Cl in Nc1ncc(Cl)s1 410
ΔH = 864 - 871 = -7 kJ/mol

Nc1nccc(NO)n1 + S -> NS + ONc1ccncn1
Broken: N-C in Nc1nccc(NO)n1 465, S-H in S 380
Formed: N-S in NS 279, C-H in ONc1ccncn1 455
ΔH = 845 - 734 = 111 kJ/mol